Computed geometry and vibrations (gas phase, Å, at the energy minimum)

S/N=C\C=C\Cc1ccccc1, C10H11NS:

Vibrational wavenumbers, cm⁻¹: 23, 41, 42, 120, 146, 183, 242, 289, 293, 335, 410, 462, 491, 502, 602, 629, 644, 693, 712, 769, 779, 826, 859, 918, 932, 952, 987, 1000, 1001, 1006, 1021, 1043, 1051, 1100, 1156, 1172, 1199, 1202, 1232, 1273, 1334, 1336, 1361, 1363, 1388, 1476, 1488, 1535, 1622, 1634, 1656, 1689, 2717, 3024, 3060, 3117, 3135, 3170, 3171, 3172, 3187, 3197, 3208
Zero-point energy: 114.9 kcal/mol
Entropy at 298.15 K (vibrations below 60 cm^-1 counted as 60): 450.7 J/(mol K)
Rotational constants (GHz): 1.215, 0.462, 0.380

23
S/N=C\C=C\Cc1ccccc1
S -3.069 -2.103 0.558
N -2.114 -2.830 1.763
C -0.917 -2.393 1.925
C -0.242 -1.329 1.200
C 1.020 -0.985 1.489
C 1.813 0.093 0.808
C 1.066 0.814 -0.278
C 1.097 0.346 -1.591
C 0.371 0.984 -2.590
C -0.397 2.103 -2.286
C -0.435 2.578 -0.980
C 0.293 1.936 0.016
H -4.128 -2.880 0.795
H -0.350 -2.891 2.708
H -0.781 -0.812 0.415
H 1.534 -1.522 2.281
H 2.723 -0.355 0.399
H 2.148 0.805 1.567
H 1.692 -0.527 -1.830
H 0.406 0.610 -3.603
H -0.961 2.601 -3.062
H -1.028 3.448 -0.736
H 0.258 2.306 1.033

S/N=C\C=C/c1ccccc1, C9H9NS:

Vibrational wavenumbers, cm⁻¹: 34, 50, 118, 147, 210, 232, 288, 376, 413, 438, 474, 564, 587, 625, 680, 700, 714, 754, 795, 826, 863, 927, 946, 993, 995, 1009, 1017, 1039, 1049, 1091, 1108, 1174, 1202, 1214, 1256, 1329, 1355, 1360, 1440, 1480, 1530, 1604, 1623, 1650, 1664, 2718, 3142, 3150, 3168, 3176, 3184, 3193, 3201, 3210
Zero-point energy: 97.3 kcal/mol
Entropy at 298.15 K (vibrations below 60 cm^-1 counted as 60): 419.1 J/(mol K)
Rotational constants (GHz): 3.148, 0.393, 0.360

20
S/N=C\C=C/c1ccccc1
S -0.125 2.486 3.922
N -0.921 1.173 3.194
C -0.383 0.647 2.150
C 0.899 0.990 1.554
C 1.325 0.589 0.341
C 0.554 -0.143 -0.672
C -0.805 0.097 -0.899
C -1.496 -0.620 -1.868
C -0.841 -1.582 -2.629
C 0.516 -1.812 -2.428
C 1.209 -1.091 -1.466
H -0.987 2.569 4.938
H -0.944 -0.172 1.713
H 1.584 1.558 2.173
H 2.351 0.813 0.073
H -1.312 0.870 -0.338
H -2.544 -0.417 -2.036
H -1.381 -2.137 -3.383
H 1.035 -2.549 -3.025
H 2.266 -1.268 -1.314

S/N=C\C=C\c1ccccc1, C9H9NS:

Vibrational wavenumbers, cm⁻¹: 20, 71, 93, 121, 190, 242, 300, 302, 401, 406, 456, 541, 600, 624, 637, 692, 699, 760, 847, 853, 859, 918, 931, 988, 992, 1008, 1017, 1038, 1050, 1102, 1154, 1175, 1202, 1238, 1288, 1332, 1338, 1360, 1384, 1484, 1532, 1612, 1628, 1650, 1672, 2718, 3122, 3140, 3175, 3176, 3186, 3194, 3202, 3212
Zero-point energy: 97.1 kcal/mol
Entropy at 298.15 K (vibrations below 60 cm^-1 counted as 60): 424.9 J/(mol K)
Rotational constants (GHz): 3.011, 0.360, 0.322

20
S/N=C\C=C\c1ccccc1
S -0.239 -4.214 1.701
N 1.306 -3.879 1.078
C 1.512 -2.716 0.569
C 0.581 -1.612 0.445
C 0.954 -0.452 -0.128
C 0.127 0.736 -0.324
C -1.207 0.811 0.098
C -1.948 1.963 -0.112
C -1.375 3.064 -0.745
C -0.054 3.003 -1.168
C 0.689 1.847 -0.959
H 0.070 -5.459 2.067
H 2.516 -2.557 0.185
H -0.424 -1.748 0.823
H 1.974 -0.375 -0.491
H -1.668 -0.032 0.594
H -2.976 2.006 0.220
H -1.956 3.962 -0.904
H 0.400 3.852 -1.659
H 1.718 1.800 -1.288

[SiH3]/C=C/C=N/[C@H]1CO1, C5H9NOSi:

Vibrational wavenumbers, cm⁻¹: 65, 85, 98, 126, 189, 210, 273, 376, 402, 486, 622, 646, 675, 792, 823, 832, 879, 946, 956, 970, 972, 1009, 1030, 1097, 1112, 1154, 1162, 1180, 1246, 1288, 1315, 1372, 1408, 1525, 1632, 1686, 2251, 2253, 2262, 3080, 3113, 3119, 3164, 3169, 3213
Zero-point energy: 80.4 kcal/mol
Entropy at 298.15 K (vibrations below 60 cm^-1 counted as 60): 401.1 J/(mol K)
Rotational constants (GHz): 8.070, 0.523, 0.511

17
[SiH3]/C=C/C=N/[C@H]1CO1
Si -2.441 2.584 -1.176
C -0.957 1.485 -0.993
C -0.720 0.750 0.107
C 0.454 -0.103 0.240
N 0.642 -0.785 1.303
C 1.798 -1.606 1.361
C 1.837 -2.889 0.667
O 2.614 -1.773 0.204
H -2.021 3.983 -1.385
H -3.251 2.170 -2.338
H -3.249 2.487 0.054
H -0.228 1.421 -1.798
H -1.397 0.759 0.954
H 1.159 -0.135 -0.593
H 2.350 -1.489 2.284
H 2.412 -3.711 1.073
H 0.997 -3.148 0.035